# Bonds broken and formed, calculated (gas phase, 298.15 K, bond dissociation enthalpies in kcal/mol, from a machine-learned potential, ±0.5 kcal/mol)

Nc1ncc(F)cn1 + water, O → Oc1ncc(F)cn1 + ammonia, N; broken C-N in Nc1ncc(F)cn1 111.2, O-H in water, O 118.6; formed C-O in Oc1ncc(F)cn1 117.7, N-H in ammonia, N 107.2; ΔH 229.8 - 224.9 = 4.9 kcal/mol

O=C(O)c1cnc(Br)nc1 + ammonia, N → NC(=O)c1cnc(Br)nc1 + water, O; broken C-O in O=C(O)c1cnc(Br)nc1 110.5, N-H in ammonia, N 107.2; formed C-N in NC(=O)c1cnc(Br)nc1 99.4, O-H in water, O 118.6; ΔH 217.7 - 218.0 = -0.3 kcal/mol